## Electron affinities of radicals (computed, gas phase, 298.15 K, machine-learned potential, ±0.5 kcal/mol)

radical: anion | electron affinity (kcal/mol)
CC(C)C1CCC([O])CC1: CC(C)C1CCC([O-])CC1 | 45.7